Electron affinities of radicals, calculated (gas phase, 298.15 K, ±0.5 kcal/mol):

{"radical": "[CH2]C(=O)SCC(C)(C)C", "anion": "[CH2-]C(=O)SCC(C)(C)C", "electron_affinity_kcal_per_mol": 50.8}
{"radical": "[CH2]C(=O)SCC(F)(F)F", "anion": "[CH2-]C(=O)SCC(F)(F)F", "electron_affinity_kcal_per_mol": 59.0}